Electron affinities of radicals, calculated (isolated molecules, 298.15 K, from a machine-learned potential, ±3 kJ/mol)

radical: anion | electron affinity (kJ/mol)
- C=CC([N]C(C)=O)SC=C[N+](=O)[O-]: C=CC([N-]C(C)=O)SC=C[N+](=O)[O-] | 346
- [CH2]C(=O)NC(C=C)SC=C[N+](=O)[O-]: C=CC(NC([CH2-])=O)SC=C[N+](=O)[O-] | 233
- [NH]CC(=O)C=CC(O)Cc1ccccc1: [NH-]CC(=O)C=CC(O)Cc1ccccc1 | 155
- N[CH]C(=O)C=CC(O)Cc1ccccc1: N[CH-]C(=O)C=CC(O)Cc1ccccc1 | 185
- NCC(=O)C=CC([O])Cc1ccccc1: NCC(=O)C=CC([O-])Cc1ccccc1 | 269
- [O]C(=O)C(F)C(=O)O: O=C([O-])C(F)C(=O)O | 471
- O=C(O)[C](F)C(=O)O: O=C(O)[C-](F)C(=O)O | 304
- [CH2]S(=O)(=O)CNS(=O)(=O)c1cccc(C(N)=O)c1: [CH2-]S(=O)(=O)CNS(=O)(=O)c1cccc(C(N)=O)c1 | 318
- CS(=O)(=O)[CH]NS(=O)(=O)c1cccc(C(N)=O)c1: CS(=O)(=O)[CH-]NS(=O)(=O)c1cccc(C(N)=O)c1 | 283
- CS(=O)(=O)C[N]S(=O)(=O)c1cccc(C(N)=O)c1: CS(=O)(=O)C[N-]S(=O)(=O)c1cccc(C(N)=O)c1 | 402
- CS(=O)(=O)CNS(=O)(=O)c1cccc(C([NH])=O)c1: CS(=O)(=O)CNS(=O)(=O)c1cccc(C([NH-])=O)c1 | 371